# Calculated conformers (gas phase, atoms numbered as in the SMILES, hydrogens last, machine-learned potential, ±0.1 kcal/mol)

## CC(C)(C)CNS(=O)(=O)c1cccc(S)c1

conformer: shape | relative energy (kcal/mol)
1: C1-C2-C5-N6 -63°; C2-C5-N6-S7 160°; C5-N6-S7-O8 175°; N6-S7-C10-C11 83°; C13-C14-S15-H32 177° | 0.00
2: C1-C2-C5-N6 -178°; C2-C5-N6-S7 -151°; C5-N6-S7-O8 50°; N6-S7-C10-C11 89°; C13-C14-S15-H32 176° | 0.06
3: C1-C2-C5-N6 177°; C2-C5-N6-S7 152°; C5-N6-S7-O8 176°; N6-S7-C10-C11 -90°; C13-C14-S15-H32 -176° | 0.07
4: C1-C2-C5-N6 -56°; C2-C5-N6-S7 -152°; C5-N6-S7-O8 53°; N6-S7-C10-C11 94°; C13-C14-S15-H32 1° | 0.31
5: C1-C2-C5-N6 60°; C2-C5-N6-S7 152°; C5-N6-S7-O8 33°; N6-S7-C10-C11 -70°; C13-C14-S15-H32 -176° | 0.72

## C[S@@](=O)[P@@H]Cc1ccc(C(F)(F)F)cc1

1: C1-S2-P4-C5 -157°; S2-P4-C5-C6 -74°; P4-C5-C6-C7 99°; C8-C9-C10-F11 91° | 0.00
2: C1-S2-P4-C5 -161°; S2-P4-C5-C6 155°; P4-C5-C6-C7 84°; C8-C9-C10-F11 27° | 0.97
3: C1-S2-P4-C5 -162°; S2-P4-C5-C6 154°; P4-C5-C6-C7 86°; C8-C9-C10-F11 67° | 0.98

## NC[C@@H](Nc1ccc2c(c1)NC[C@H](C=O)C2)C(F)(F)F

1: H21-N1-C2-C3 -76°; N1-C2-C3-N4 -43°; C2-C3-N4-C5 -126°; C3-N4-C5-C6 150°; C12-C13-C14-O15 2°; hydrogen bond N4-H···N1 2.22 Å | 0.00
2: H21-N1-C2-C3 -76°; N1-C2-C3-N4 -43°; C2-C3-N4-C5 -126°; C3-N4-C5-C6 150°; C12-C13-C14-O15 22°; hydrogen bond N4-H···N1 2.22 Å | 0.32
3: H21-N1-C2-C3 70°; N1-C2-C3-N4 54°; C2-C3-N4-C5 -137°; C3-N4-C5-C6 -30°; C12-C13-C14-O15 2° | 1.74
4: H21-N1-C2-C3 -61°; N1-C2-C3-N4 65°; C2-C3-N4-C5 -150°; C3-N4-C5-C6 48°; C12-C13-C14-O15 -121° | 1.86
5: H21-N1-C2-C3 -173°; N1-C2-C3-N4 53°; C2-C3-N4-C5 -136°; C3-N4-C5-C6 -29°; C12-C13-C14-O15 79° | 2.32

## C[C@@H](CN(C)C)C1CC1

1: C1-C2-C3-N4 -55°; C2-C3-N4-C5 171°; C1-C2-C7-C8 83° | 0.00
2: C1-C2-C3-N4 -178°; C2-C3-N4-C5 71°; C1-C2-C7-C8 77° | 1.09
3: C1-C2-C3-N4 -57°; C2-C3-N4-C5 -69°; C1-C2-C7-C8 -44° | 1.51
4: C1-C2-C3-N4 -178°; C2-C3-N4-C5 -170°; C1-C2-C7-C8 -43° | 1.61
5: C1-C2-C3-N4 -174°; C2-C3-N4-C5 -95°; C1-C2-C7-C8 79° | 2.24

## C=C(C(C)=O)[C@@H]1CO1

1: C1-C2-C3-C4 2°; C1-C2-C6-C7 69° | 0.00
2: C1-C2-C3-C4 -173°; C1-C2-C6-C7 75° | 2.41
3: C1-C2-C3-C4 -178°; C1-C2-C6-C7 -44° | 2.85
4: C1-C2-C3-C4 9°; C1-C2-C6-C7 -29° | 3.02

## CP(C)c1onnc1CNc1nnc(NC(=O)C2CCCCC2)s1

1: C1-P2-C4-O5 47°; N7-C8-C9-N10 62°; C8-C9-N10-C11 62°; C9-N10-C11-N12 -150°; N13-C14-N15-C16 172°; C16 on C18 axial | 0.00
2: C1-P2-C4-O5 40°; N7-C8-C9-N10 134°; C8-C9-N10-C11 -56°; C9-N10-C11-N12 141°; N13-C14-N15-C16 179°; C16 on C18 axial | 1.50
3: C1-P2-C4-O5 132°; N7-C8-C9-N10 134°; C8-C9-N10-C11 161°; C9-N10-C11-N12 -14°; N13-C14-N15-C16 -177°; C16 on C18 axial | 2.11
4: C1-P2-C4-O5 51°; N7-C8-C9-N10 -79°; C8-C9-N10-C11 180°; C9-N10-C11-N12 150°; N13-C14-N15-C16 -180°; C16 on C18 axial | 3.97
5: C1-P2-C4-O5 -115°; N7-C8-C9-N10 -91°; C8-C9-N10-C11 66°; C9-N10-C11-N12 -139°; N13-C14-N15-C16 -177°; C16 on C18 axial | 6.43